A relaxed molecule: calculated positions (Å); atoms in the order of the SMILES, hydrogens last

FC(F)(F)c1ccc(C2CCC2)s1

atom,x (Å),y (Å),z (Å)
F1,4.72,-0.58,-0.59
C2,3.61,-0.38,-1.31
F3,3.80,0.73,-2.03
F4,3.52,-1.39,-2.19
C5,2.42,-0.30,-0.43
C6,2.40,-0.40,0.93
C7,1.08,-0.26,1.45
C8,0.13,-0.07,0.48
C9,-1.33,0.12,0.66
C10,-2.33,-0.76,-0.13
C11,-3.27,0.47,-0.19
C12,-2.04,1.36,0.07
S13,0.85,-0.05,-1.08
H14,3.28,-0.56,1.52
H15,0.84,-0.31,2.50
H16,-1.55,0.05,1.73
H17,-2.69,-1.67,0.34
H18,-1.94,-0.99,-1.12
H19,-3.84,0.63,-1.10
H20,-3.95,0.48,0.66
H21,-1.57,1.65,-0.87
H22,-2.14,2.23,0.70

Aromatic bonds: C5:C6, C5:S13, C6:C7, C7:C8, C8:S13

Angles: F1–C2–F3 107°, F1–C2–F4 107°, F1–C2–C5 111°, F3–C2–F4 106°, F3–C2–C5 113°, F4–C2–C5 112°, C2–C5–C6 127°, C2–C5–S13 121°, C6–C5–S13 112°, C5–C6–C7 112°, C6–C7–C8 113°, C7–C8–C9 128°, C7–C8–S13 111°, C9–C8–S13 121°, C8–C9–C10 120°, C8–C9–C12 121°, C10–C9–C12 88°, C9–C10–C11 88°, C10–C11–C12 88°, C9–C12–C11 88°, C5–S13–C8 92°